Reaction energies, computed (gas phase, 298.15 K, ±0.7 kcal/mol)

reaction: reaction enthalpy (kcal/mol)
- CC (ethane) + CCC(O)(CSC)OC -> COC(O)(CSC)C(C)C + C (methane): -0.5
- COC(O)(CS(C)=O)S(C)(=O)=O + O (water) -> COC(O)(CSC)S(C)(=O)=O + OO (hydrogen peroxide): 52.6
- COC(O)(CN)N(C)C + 2 O (water) -> COC(O)(C[N+](=O)[O-])N(C)C + 3 [H][H] (hydrogen): 106.2
- COC(O)(CN)c1ccc(C(F)(F)F)cc1 + 2 O (water) -> COC(O)(C[N+](=O)[O-])c1ccc(C(F)(F)F)cc1 + 3 [H][H] (hydrogen): 107.6